Computed geometry and vibrations (isolated molecules, Å, at the energy minimum)

C#CNNc1cc2sc(Br)nc2nc1[C@H](O)C(=O)c1ccccn1, C15H10BrN5O2S

34
C#CNNc1cc2sc(Br)nc2nc1[C@H](O)C(=O)c1ccccn1 C15H10BrN5O2S
C 3.10 3.59 -0.26
H 4.13 3.63 1.63
C -2.91 -3.57 -1.41
H -4.20 -4.76 0.02
H 1.78 -2.67 0.60
O 1.34 -2.54 -0.25
C 3.30 1.70 1.18
N 2.11 1.50 -0.90
S -4.04 1.06 1.13
C -1.28 -1.22 -0.75
C 1.23 -1.14 -0.41
N -1.72 1.70 2.11
C -2.65 0.24 0.50
C -3.60 -4.19 -0.65
C 2.39 2.78 -1.14
C -0.17 -0.66 -0.06
C -2.97 1.95 2.18
H -2.54 -2.43 -3.03
H 3.29 4.62 -0.51
C 2.24 -0.45 0.49
N -0.28 0.27 0.87
H 1.44 -0.89 -1.45
C 2.57 0.98 0.24
C -1.50 0.72 1.15
H -3.42 -1.15 -0.96
C 3.57 3.03 0.92
H 3.63 1.20 2.09
O 2.78 -1.09 1.38
N -1.02 -2.18 -1.74
Br -3.71 3.21 3.34
H 2.02 3.18 -2.08
C -2.55 -0.75 -0.47
H -0.25 -2.79 -1.50
N -2.09 -2.91 -2.27

Vibrational wavenumbers, cm⁻¹: 22, 26, 40, 43, 60, 78, 86, 90, 127, 150, 161, 180, 182, 229, 242, 251, 272, 315, 349, 361, 372, 388, 410, 422, 434, 442, 450, 467, 482, 499, 514, 551, 563, 592, 625, 629, 669, 681, 688, 700, 712, 727, 748, 755, 775, 798, 842, 876, 880, 920, 928, 986, 989, 1006, 1013, 1020, 1048, 1062, 1068, 1114, 1121, 1155, 1165, 1209, 1238, 1254, 1277, 1281, 1319, 1335, 1336, 1352, 1421, 1438, 1464, 1469, 1479, 1505, 1526, 1540, 1598, 1620, 1637, 1640, 1758, 2190, 3074, 3180, 3197, 3212, 3217, 3223, 3470, 3540, 3609, 3703
Zero-point energy: 147.0 kcal/mol
Entropy at 298.15 K (vibrations below 60 cm^-1 counted as 60): 641.9 J/(mol K)
Rotational constants (GHz): 0.188, 0.139, 0.088

C#CNNc1ccnc(N)c1N(C)C, C9H13N5

27
C#CNNc1ccnc(N)c1N(C)C C9H13N5
H -0.49 -1.74 0.64
H -2.73 -0.74 4.18
C 2.00 -1.29 -1.00
H 2.93 0.66 0.70
N -1.27 -1.41 0.08
C 0.28 0.32 -0.45
C -1.72 1.98 -1.25
C -2.67 -1.03 3.16
N -0.47 2.42 -1.38
H -2.49 2.67 -1.57
C 2.16 -0.03 1.07
C -1.05 -0.11 -0.37
C -2.61 -1.35 2.00
N 1.29 -0.56 0.04
H 1.29 -1.74 -1.68
H 2.66 -0.86 1.57
C 0.51 1.60 -0.99
H -2.89 -2.54 0.43
C -2.08 0.74 -0.77
H 2.69 -0.66 -1.59
H 2.51 1.44 -1.31
N -2.53 -1.63 0.68
N 1.80 2.11 -1.09
H 1.82 2.92 -1.69
H 2.60 -2.08 -0.54
H -3.11 0.43 -0.70
H 1.56 0.50 1.81

Vibrational wavenumbers, cm⁻¹: 35, 43, 64, 97, 163, 176, 192, 207, 228, 251, 270, 318, 329, 368, 387, 417, 425, 489, 497, 545, 559, 586, 589, 604, 672, 683, 686, 726, 805, 806, 837, 891, 968, 983, 1007, 1051, 1072, 1076, 1128, 1152, 1171, 1186, 1200, 1251, 1292, 1332, 1345, 1356, 1439, 1448, 1470, 1481, 1483, 1494, 1505, 1509, 1525, 1536, 1631, 1639, 1653, 2192, 2950, 3001, 3068, 3076, 3126, 3130, 3174, 3232, 3472, 3477, 3565, 3599, 3679
Zero-point energy: 138.8 kcal/mol
Entropy at 298.15 K (vibrations below 60 cm^-1 counted as 60): 492.8 J/(mol K)
Rotational constants (GHz): 0.970, 0.546, 0.423